## Vibrations of NN[C@@]12COCC[C@H]1[C@H](C(F)F)CCCO2, C10H18F2N2O2, calculated (isolated molecules, harmonic)

Harmonic vibrations (cm^-1): 61, 64, 99, 132, 148, 165, 194, 214, 246, 260, 290, 301, 320, 330, 352, 364, 393, 434, 486, 504, 523, 552, 586, 631, 668, 721, 748, 787, 816, 872, 886, 906, 911, 937, 964, 974, 1008, 1025, 1039, 1049, 1091, 1099, 1115, 1127, 1152, 1160, 1171, 1174, 1197, 1206, 1212, 1234, 1260, 1268, 1293, 1307, 1321, 1324, 1334, 1342, 1355, 1375, 1380, 1390, 1397, 1401, 1414, 1416, 1423, 1439, 1489, 1494, 1496, 1501, 1513, 1515, 1521, 1672, 2990, 3018, 3018, 3027, 3040, 3045, 3052, 3055, 3079, 3085, 3107, 3109, 3109, 3115, 3148, 3461, 3513, 3581
Zero-point energy: 772.2 kJ/mol
Entropy at 298.15 K (vibrations below 60 cm^-1 counted as 60): 498.3 J/(mol K)
Rotational constants (GHz): 0.743, 0.452, 0.334